Computed enthalpies of isomers (gas phase, 298.15 K, ±0.2 kcal/mol)

**C9H12F2O2**

isomer: relative enthalpy (kcal/mol)
O=C(/C=C(\O)C(F)F)CC1CCC1: 0.0
O=C(/C=C(/O)C(F)F)CC1CCC1: 8.3

**C8H9F3O**

FC(F)(F)/C=C(\C1CC1)[C@H]1CO1: 0.7
FC(F)(F)/C=C(/C1CC1)[C@H]1CO1: 0.0